## Bonds broken and formed, calculated (isolated molecules, 298.15 K, bond dissociation enthalpies in kJ/mol, machine-learned potential, ±2 kJ/mol)

COC(=O)CCC(Br)C(C)C + water (O) → 2-propanol (CC(C)O) + COC(=O)CCCBr: ΔH 48.5 kJ/mol
  broken: C-C in COC(=O)CCC(Br)C(C)C 366.1, O-H in water (O) 496.4
  formed: C-O in 2-propanol (CC(C)O) 398.9, C-H in COC(=O)CCCBr 415.1